**Computed conformers (gas phase, atoms numbered as in the SMILES, hydrogens last, from a machine-learned potential, ±0.4 kJ/mol)**

**CC#C[C@H]1C(=O)OC[C@H]1c1ccc(OC)cc1**

conformer: shape | relative energy (kJ/mol)
1: C8-C9-C10-C11 -149°; C12-C13-O14-C15 -178° | 0.00
2: C8-C9-C10-C11 -150°; C12-C13-O14-C15 -179° | 0.26
3: C8-C9-C10-C11 36°; C12-C13-O14-C15 180° | 0.87
4: C8-C9-C10-C11 -140°; C12-C13-O14-C15 0° | 1.05
5: C8-C9-C10-C11 -12°; C12-C13-O14-C15 0° | 3.12

**CC#C[C@H]1CCOC1=O**

conformer: shape; relative energy (kJ/mol)
1: differs in other angles; 0.00
2: differs in other angles; 0.03
3: differs in other angles; 0.55

**CC#C[C@H]1COC(=O)[C@H]1C#N**

1: differs in other angles; 0.00
2: differs in other angles; 2.52

**CC#C[C@H]1COC(=O)[C@@H]1C#N**

1: differs in other angles; 0.00
2: differs in other angles; 2.43

**CC#C[C@H]1COC(=O)[C@H]1C(N)=O**

conformer: shape | relative energy (kJ/mol)
1: C7-C9-C10-N11 -15°; C9-C10-N11-H20 1°; hydrogen bond N11-H···O8 2.00 Å | 0.00
2: C7-C9-C10-N11 -82°; C9-C10-N11-H20 166° | 10.38
3: C7-C9-C10-N11 -1°; C9-C10-N11-H20 -23°; hydrogen bond N11-H···O8 2.26 Å | 17.89
4: C7-C9-C10-N11 -144°; C9-C10-N11-H20 175° | 30.69

**CC#C[C@H]1COC(=O)[C@@H]1C(N)=O**

1: C7-C9-C10-N11 51°; C9-C10-N11-H20 -173°; hydrogen bond N11-H···O8 2.09 Å | 0.00
2: C7-C9-C10-N11 51°; C9-C10-N11-H20 -173°; hydrogen bond N11-H···O8 2.09 Å | 0.02
3: C7-C9-C10-N11 56°; C9-C10-N11-H20 -174°; hydrogen bond N11-H···O8 2.27 Å | 0.03
4: C7-C9-C10-N11 56°; C9-C10-N11-H20 -16°; hydrogen bond N11-H···O8 2.27 Å | 0.04